Relaxed molecules, computed positions (Å). Atoms in the order of the SMILES, hydrogens last

Positions:
C1 -2.496 -1.318 1.305
C2 -2.035 -1.818 0.160
O3 -0.887 -1.483 -0.497
C4 -0.001 -0.612 0.171
C5 1.288 -0.682 -0.609
C6 2.303 0.172 -0.500
C7 2.337 1.361 0.400
F8 2.119 2.496 -0.327
F9 3.586 1.475 0.929
O10 -0.505 0.682 0.312
C11 -0.929 1.287 -0.906
H12 -3.415 -1.725 1.699
H13 -2.013 -0.518 1.839
H14 -2.558 -2.589 -0.386
H15 0.138 -0.970 1.195
H16 1.368 -1.517 -1.291
H17 3.195 0.040 -1.099
H18 1.618 1.343 1.212
H19 -1.177 2.314 -0.657
H20 -0.132 1.279 -1.649
H21 -1.806 0.780 -1.302

Bonds of each atom but hydrogen, with their lengths:
C1: C2 1.332, H12 1.080, H13 1.076
C2: C1 1.332, O3 1.364, H14 1.080
O3: C2 1.364, C4 1.411
C4: O3 1.411, C5 1.508, O10 1.396, H15 1.094
C5: C4 1.508, C6 1.331, H16 1.081
C6: C5 1.331, C7 1.492, H17 1.083
C7: C6 1.492, F8 1.365, F9 1.361, H18 1.085
F8: C7 1.365
F9: C7 1.361
O10: C4 1.396, C11 1.425
C11: O10 1.425, H19 1.085, H20 1.090, H21 1.088

Double bonds: C1=C2, C5=C6

SMILES: C=CO[C@@H](/C=C\C(F)F)OC

Positions:
C1 -0.123 -1.937 -0.766
O2 0.579 -0.699 -0.759
C3 -0.224 0.466 -0.769
N4 0.643 1.582 -1.017
C5 -0.965 0.678 0.547
O6 -0.019 0.859 1.603
C7 0.206 -0.197 2.416
C8 1.301 0.119 3.388
O9 -0.405 -1.231 2.361
O10 -1.246 0.363 -1.715
C11 -0.803 0.396 -3.061
H12 -0.712 -2.050 -1.674
H13 -0.767 -2.039 0.106
H14 0.642 -2.707 -0.728
H15 1.380 1.295 -1.647
H16 1.087 1.845 -0.148
H17 -1.539 1.595 0.477
H18 -1.615 -0.163 0.760
H19 2.216 0.337 2.843
H20 1.451 -0.724 4.053
H21 1.035 1.006 3.959
H22 -1.670 0.172 -3.673
H23 -0.421 1.384 -3.317
H24 -0.031 -0.354 -3.241

Bonds of each atom but hydrogen, with their lengths:
C1: O2 1.423, H12 1.088, H13 1.089, H14 1.086
O2: C1 1.423, C3 1.415
C3: O2 1.415, N4 1.435, C5 1.525, O10 1.396
N4: C3 1.435, H15 1.011, H16 1.011
C5: C3 1.525, O6 1.429, H17 1.084, H18 1.084
O6: C5 1.429, C7 1.352
C7: O6 1.352, C8 1.498, O9 1.202
C8: C7 1.498, H19 1.087, H20 1.084, H21 1.088
O9: C7 1.202
O10: C3 1.396, C11 1.417
C11: O10 1.417, H22 1.085, H23 1.090, H24 1.091

Double bond: C7=O9

SMILES: COC(N)(COC(C)=O)OC